Computed effects of one substituent (isolated molecules, 298.15 K, ±0.02 eV)

**Bond dissociation enthalpy**

substituent,molecule,product,bond dissociation enthalpy (eV)
dimethylamino,CN(C)c1c[nH]c2cc(C=O)ccc12,CN(C)c1c[nH]c2cc(C=O)c[c]c12 + [H],4.885
hydroxy,O=Cc1ccc2c(O)c[nH]c2c1,O=Cc1c[c]c2c(O)c[nH]c2c1 + [H],4.891
ethyl,CCc1c[nH]c2cc(C=O)ccc12,CCc1c[nH]c2cc(C=O)c[c]c12 + [H],4.906
aminomethyl,NCc1c[nH]c2cc(C=O)ccc12,NCc1c[nH]c2cc(C=O)c[c]c12 + [H],4.908
methyl,Cc1c[nH]c2cc(C=O)ccc12,Cc1c[nH]c2cc(C=O)c[c]c12 + [H],4.916
methylthio,CSc1c[nH]c2cc(C=O)ccc12,CSc1c[nH]c2cc(C=O)c[c]c12 + [H],4.947
ethynyl,C#Cc1c[nH]c2cc(C=O)ccc12,C#Cc1c[nH]c2cc(C=O)c[c]c12 + [H],4.962
chloro,O=Cc1ccc2c(Cl)c[nH]c2c1,O=Cc1c[c]c2c(Cl)c[nH]c2c1 + [H],4.966
bromo,O=Cc1ccc2c(Br)c[nH]c2c1,O=Cc1c[c]c2c(Br)c[nH]c2c1 + [H],4.966
methoxycarbonyl,COC(=O)c1c[nH]c2cc(C=O)ccc12,COC(=O)c1c[nH]c2cc(C=O)c[c]c12 + [H],4.978
formyl,O=Cc1ccc2c(C=O)c[nH]c2c1,O=Cc1c[c]c2c(C=O)c[nH]c2c1 + [H],4.980
carboxy,O=Cc1ccc2c(C(=O)O)c[nH]c2c1,O=Cc1c[c]c2c(C(=O)O)c[nH]c2c1 + [H],4.994

**Deprotonation enthalpy**

substituent,molecule,product,deprotonation enthalpy (eV)
nitro,O=C(CO)OC[N+](=O)[O-],O=C([CH-]O)OC[N+](=O)[O-],15.361
bromo,O=C(CO)OCBr,O=C([CH-]O)OCBr,15.440
cyano,N#CCOC(=O)CO,N#CCOC(=O)[CH-]O,15.470
chloro,O=C(CO)OCCl,O=C([CH-]O)OCCl,15.535
acetyl,CC(=O)COC(=O)CO,CC(=O)COC(=O)[CH-]O,15.653
acetoxy,CC(=O)OCOC(=O)CO,CC(=O)OCOC(=O)[CH-]O,15.684
mercapto,O=C(CO)OCS,O=C([CH-]O)OCS,15.733
methoxycarbonyl,COC(=O)COC(=O)CO,COC(=O)COC(=O)[CH-]O,15.843
benzyl,O=C(CO)OCCc1ccccc1,O=C([CH-]O)OCCc1ccccc1,15.881
isopropyl,CC(C)COC(=O)CO,CC(C)COC(=O)[CH-]O,16.017
amino,NCOC(=O)CO,NCOC(=O)[CH-]O,16.037
dimethylamino,CN(C)COC(=O)CO,CN(C)COC(=O)[CH-]O,16.134

**Hydrolysis of the C(=O)-O bond with O**

substituent,molecule,product,reaction enthalpy (eV)
carbamoyl,C=CCOC(=O)C(O)C(N)=O,C=CCO + NC(=O)C(O)C(=O)O,0.002
carboxy,C=CCOC(=O)C(O)C(=O)O,C=CCO + O=C(O)C(O)C(=O)O,0.097
aminomethyl,C=CCOC(=O)C(O)CN,C=CCO + NCC(O)C(=O)O,0.119
ethyl,C=CCOC(=O)C(O)CC,C=CCO + CCC(O)C(=O)O,0.183
methyl,C=CCOC(=O)C(C)O,C=CCO + CC(O)C(=O)O,0.184
hydroxymethyl,C=CCOC(=O)C(O)CO,C=CCO + O=C(O)C(O)CO,0.189
phenyl,C=CCOC(=O)C(O)c1ccccc1,C=CCO + O=C(O)C(O)c1ccccc1,0.195
ethynyl,C#CC(O)C(=O)OCC=C,C#CC(O)C(=O)O + C=CCO,0.198
methylsulfonyl,C=CCOC(=O)C(O)S(C)(=O)=O,C=CCO + CS(=O)(=O)C(O)C(=O)O,0.203
chloro,C=CCOC(=O)C(O)Cl,C=CCO + O=C(O)C(O)Cl,0.208
bromo,C=CCOC(=O)C(O)Br,C=CCO + O=C(O)C(O)Br,0.216
nitro,C=CCOC(=O)C(O)[N+](=O)[O-],C=CCO + O=C(O)C(O)[N+](=O)[O-],0.239